## Enthalpies of homolysis of Sc1ccn[nH]1 (calculated, gas phase, 298.15 K, machine-learned potential, ±0.018 eV)

bond	radicals formed	enthalpy of homolysis (eV)
C-S	sulfanyl radical ([SH]) + [c]1ccn[nH]1	4.090
S-H	[S]c1ccn[nH]1 + hydrogen atom ([H])	3.292
C-H	Sc1[c]cn[nH]1 + hydrogen atom ([H])	5.251
C-H	Sc1c[c]n[nH]1 + hydrogen atom ([H])	5.079
N-H	SC1=CC=N[N]1 + hydrogen atom ([H])	4.284